Enthalpies of isomers, computed (gas phase, 298.15 K)

C8H16O2 (±0.2 kcal/mol):

| isomer | enthalpy above the lowest of these (kcal/mol) |
| --- | --- |
| CC(C)[C@H]1CO[C@H](CO)C1 | 0.0 |
| CC(C)[C@H]1CO[C@@H](CO)C1 | 0.0 |

C13H23NO3S (±0.3 kcal/mol):

| isomer | enthalpy above the lowest of these (kcal/mol) |
| --- | --- |
| CS/C=C/[C@H]1C[C@H](C(C)(C)CC(=O)O)N(CO)C1 | 0.7 |
| CS/C=C/[C@H]1C[C@@H](C(C)(C)CC(=O)O)N(CO)C1 | 1.0 |
| CS/C=C\[C@H]1C[C@@H](C(C)(C)CC(=O)O)N(CO)C1 | 1.3 |
| CS/C=C\[C@H]1C[C@H](C(C)(C)CC(=O)O)N(CO)C1 | 0.0 |

C9H9FO3S (±0.6 kcal/mol):

| isomer | enthalpy above the lowest of these (kcal/mol) |
| --- | --- |
| C=Cc1cc(F)c(S(C)(=O)=O)cc1O | 9.3 |
| CS(=O)(=O)c1cccc(C(=O)CF)c1 | 0.0 |

C5H11N3O3S (±0.2 kcal/mol):

| isomer | enthalpy above the lowest of these (kcal/mol) |
| --- | --- |
| C[S@](=O)[C@@H](N)C(=O)NCC(N)=O | 0.0 |
| C[S@](=O)[C@H](N)C(=O)NCC(N)=O | 1.7 |